Calculated isomers (gas phase, 298.15 K):

**C11H18OS (±0.2 kcal/mol)**

isomer                                   ΔH relative to the lowest isomer listed (kcal/mol)
C1CC[C@@H]2O[C@@H]3CSC[C@@H]3C[C@H]2C1   0.0
C1CC[C@@H]2O[C@@H]3CSC[C@H]3C[C@H]2C1    0.3
C1CC[C@@H]2O[C@@H]3CSC[C@@H]3C[C@@H]2C1  3.6
C1CC[C@@H]2O[C@H]3CSC[C@@H]3C[C@H]2C1    6.4

**C8H11NO4 (±0.2 kcal/mol)**

isomer                              ΔH relative to the lowest isomer listed (kcal/mol)
CC(=O)N[C@@H]1C[C@H](C(C)=O)OC1=O   0.0
CC(=O)N[C@@H]1C[C@@H](C(C)=O)OC1=O  0.5

**C8H10N2O2 (±0.5 kcal/mol)**

isomer                     ΔH relative to the lowest isomer listed (kcal/mol)
CCOc1cnc(C=O)c(C)n1        0.0
Cc1cnc(C=O)c(CCO)n1        0.6
OCc1nncc2c1CCOC2           24.2
CCOc1ccc(/C=N/O)nc1        35.9
Cc1ccc(CN)cc1[N+](=O)[O-]  51.5

**C10H10N2O4 (±0.3 kcal/mol)**

isomer                       ΔH relative to the lowest isomer listed (kcal/mol)
CC(=O)OCC(=O)O/N=C/c1ccncc1  0.0
CC(=O)OCC(=O)O/N=C\c1ccncc1  2.1

**C10H12O3 (±0.2 kcal/mol)**

isomer                            ΔH relative to the lowest isomer listed (kcal/mol)
CC#C[C@@H]1CC[C@@H](CC(=O)O)C1=O  0.0
CC#C[C@@H]1CC[C@H](CC(=O)O)C1=O   0.8

**C2H7O4P (±0.3 kcal/mol)**

isomer        ΔH relative to the lowest isomer listed (kcal/mol)
COP(=O)(O)OC  0.0
O=P(O)(O)CCO  0.6
COCP(=O)(O)O  17.4

**C9H15ClN4O3S2 (±0.3 kcal/mol)**

isomer                                          ΔH relative to the lowest isomer listed (kcal/mol)
CO[C@@]1(O)C[C@](SC)(N(C)c2nncs2)N[C@]1(O)Cl    0.0
CO[C@@]1(O)C[C@@](SC)(N(C)c2nncs2)N[C@@]1(O)Cl  0.5
CO[C@@]1(O)C[C@](SC)(N(C)c2nncs2)N[C@@]1(O)Cl   0.5
CO[C@@]1(O)C[C@@](SC)(N(C)c2nncs2)N[C@]1(O)Cl   1.1

**C5H5ClN4O3 (±0.2 kcal/mol)**

isomer                    ΔH relative to the lowest isomer listed (kcal/mol)
COC(=O)n1nnc(/C=N/O)c1Cl  0.0
COC(=O)n1nnc(/C=N\O)c1Cl  1.8